Calculated geometry and vibrations (isolated molecules, Å, at the energy minimum):

C#Cc1cccc2ccnnc12, C10H6N2

18
C#Cc1cccc2ccnnc12
C 3.6871 -0.6099 -0.6531
N -0.6630 0.0913 -2.6741
C 1.1029 -0.1743 1.6962
C 0.1390 -0.0265 -0.5149
H 1.9612 -0.3138 2.3371
C 2.5728 -0.4270 -0.2291
N 0.3398 -0.0692 -1.8615
H -0.2693 0.0634 3.3417
C -1.2724 0.2204 1.4725
C 1.2777 -0.2106 0.3303
C -1.9104 0.3019 -2.1764
C -0.1718 0.0414 2.2658
H -3.2015 0.5277 -0.4838
H 4.6592 -0.7700 -1.0481
H -2.2511 0.3856 1.9018
H -2.6748 0.4229 -2.9295
C -2.1940 0.3585 -0.8383
C -1.1315 0.1883 0.0633

Harmonic vibrations (cm^-1): 97, 127, 171, 192, 338, 348, 421, 444, 472, 495, 543, 585, 594, 642, 655, 676, 715, 776, 822, 831, 864, 896, 931, 990, 998, 1034, 1077, 1089, 1124, 1185, 1203, 1269, 1294, 1316, 1410, 1448, 1459, 1525, 1592, 1629, 1651, 2170, 3185, 3189, 3200, 3212, 3213, 3464
Zero-point energy: 344 kJ/mol
Entropy at 298.15 K (vibrations below 60 cm^-1 counted as 60): 387.2 J/(mol K)
Rotational constants (GHz): 1.491, 0.999, 0.598

C#Cc1cccc2ncccc12, C11H7N

19
C#Cc1cccc2ncccc12
C -1.4511 -0.7034 -1.5110
C -0.6198 1.0519 0.5064
H 1.9232 -3.7310 -1.9594
C 1.7968 0.7310 1.7489
C -2.2747 0.3689 -1.1146
N -0.2704 1.9387 1.4821
C 1.3121 -2.9172 -1.6570
H 1.1486 2.4848 2.8382
H -3.2314 0.5057 -1.5976
C -1.8720 1.2307 -0.1280
C 1.4582 -0.1656 0.7724
C 0.8925 1.7685 2.0672
C -0.2250 -0.9071 -0.9147
H 2.7366 0.6587 2.2761
C 0.2158 -0.0227 0.1155
H -1.7759 -1.3773 -2.2903
H -2.4849 2.0601 0.1933
H 2.1173 -0.9760 0.4937
C 0.6042 -1.9985 -1.3210

Harmonic vibrations (cm^-1): 101, 131, 175, 192, 360, 360, 440, 443, 472, 498, 558, 577, 582, 621, 665, 665, 692, 759, 819, 823, 843, 884, 934, 974, 998, 1004, 1020, 1066, 1082, 1160, 1171, 1228, 1261, 1274, 1343, 1402, 1424, 1437, 1503, 1538, 1616, 1636, 1655, 2161, 3166, 3193, 3195, 3207, 3211, 3216, 3460
Zero-point energy: 378 kJ/mol
Entropy at 298.15 K (vibrations below 60 cm^-1 counted as 60): 386.5 J/(mol K)
Rotational constants (GHz): 1.517, 0.966, 0.590

C#Cc1cccc2nnncc12, C9H5N3

17
C#Cc1cccc2nnncc12
C -0.3669 0.4743 -0.0437
C 2.8805 1.5261 -1.0610
C 0.9466 -0.0440 -0.2034
N -2.9428 1.3560 0.3050
H 0.3352 -3.2324 0.7903
C 2.0011 0.7993 -0.6678
N -2.6705 0.1300 0.5711
C 1.1692 -1.3718 0.1014
H -1.9684 -2.3174 1.0687
H 3.6611 2.1583 -1.4052
C 0.1225 -2.1982 0.5615
H 2.1630 -1.7789 -0.0163
N -1.9852 2.2274 -0.1469
C -1.3962 -0.3534 0.4119
C -0.7585 1.8021 -0.3123
H -0.0419 2.5295 -0.6724
C -1.1488 -1.7070 0.7194

Harmonic vibrations (cm^-1): 98, 123, 168, 175, 347, 348, 419, 442, 449, 494, 562, 583, 592, 638, 674, 685, 720, 781, 822, 851, 882, 913, 944, 967, 1008, 1062, 1087, 1164, 1204, 1268, 1278, 1302, 1368, 1402, 1478, 1489, 1580, 1633, 1645, 2167, 3182, 3198, 3210, 3220, 3460
Zero-point energy: 312 kJ/mol
Entropy at 298.15 K (vibrations below 60 cm^-1 counted as 60): 387.6 J/(mol K)
Rotational constants (GHz): 1.533, 0.968, 0.593

C#Cc1ccccc1B(O)OCS[C@@H]1CSC[C@@H]2NCO[C@@H]21, C15H18BNO3S2

40
C#Cc1ccccc1B(O)OCS[C@@H]1CSC[C@@H]2NCO[C@@H]21
H -0.9887 2.9973 0.3085
C -2.6726 -0.4588 -3.6471
H -0.9445 -1.5737 -3.0051
C 4.6847 -0.4377 2.3192
C 5.1846 -0.2485 1.0400
C -1.7108 0.5700 -0.9428
C -2.4892 1.5134 -1.8431
H -3.8949 -3.2130 -0.9256
H 2.5286 1.3359 -0.3334
C 2.5832 -0.4250 5.1248
H -2.5232 -0.8202 -4.6622
S -2.0295 0.8961 0.8208
H -1.0197 2.6192 2.0472
O -3.3252 -1.2125 -0.8142
C -0.8329 2.2195 1.0524
C 2.5971 0.6657 1.6937
H 4.7904 0.5422 -0.9171
H -2.2368 2.5494 -1.6230
C -1.9972 -0.8954 -1.2140
C 3.4020 0.0137 2.6498
C -1.9611 -1.3810 -2.6675
H -3.7448 -0.4537 -3.4485
C 4.4063 0.3923 0.0819
C 2.9468 -0.2179 3.9905
H 1.0330 0.7476 3.8614
C 3.1329 0.8379 0.4118
B 1.1464 1.2105 1.9751
H -2.1030 -3.3545 -2.2062
H 5.2777 -0.9340 3.0740
H -4.6887 -2.0859 -2.0513
S -2.0674 1.2370 -3.5783
N -2.7176 -2.6367 -2.5677
H -1.2829 -1.4915 -0.6316
C -3.7451 -2.3517 -1.5762
H 2.2696 -0.6147 6.1217
H -3.5614 1.3821 -1.6987
H -0.6404 0.7212 -1.0967
O 0.5061 1.7835 0.9116
O 0.5121 1.1721 3.1723
H 6.1763 -0.6002 0.7935

Harmonic vibrations (cm^-1): 15, 16, 17, 51, 68, 76, 103, 120, 130, 153, 164, 174, 185, 199, 243, 270, 306, 310, 329, 351, 360, 364, 381, 415, 428, 457, 502, 550, 573, 613, 621, 631, 645, 653, 672, 705, 709, 729, 740, 748, 769, 779, 787, 796, 810, 848, 857, 890, 904, 940, 958, 964, 973, 984, 986, 1013, 1013, 1058, 1062, 1092, 1100, 1103, 1127, 1142, 1151, 1167, 1176, 1179, 1206, 1213, 1221, 1232, 1267, 1282, 1283, 1287, 1306, 1313, 1326, 1338, 1368, 1372, 1383, 1397, 1414, 1420, 1459, 1466, 1473, 1474, 1498, 1514, 1551, 1606, 1640, 2152, 2985, 3052, 3057, 3061, 3067, 3071, 3097, 3098, 3123, 3127, 3133, 3184, 3194, 3202, 3210, 3456, 3528, 3777
Zero-point energy: 833 kJ/mol
Entropy at 298.15 K (vibrations below 60 cm^-1 counted as 60): 626.1 J/(mol K)
Rotational constants (GHz): 0.405, 0.117, 0.112

C#Cc1ccccc1B(O)OCS[C@@H]1CSC[C@H]2NCO[C@H]21, C15H18BNO3S2

40
C#Cc1ccccc1B(O)OCS[C@@H]1CSC[C@H]2NCO[C@H]21
H -0.7264 2.8897 0.5892
S 0.2343 1.7220 2.4223
O -2.2547 1.3050 -0.7044
H -0.4833 1.4320 -2.8514
H -3.8585 -0.6937 2.3085
C 1.0862 -0.1042 -2.2791
H -4.0417 0.4186 -1.1337
H -1.9601 -1.5047 -0.5993
C -2.9864 0.1481 -1.1444
H -2.0395 3.4634 2.6240
H 1.6087 2.9206 0.8687
O 1.8776 0.9961 0.3499
H -0.4864 0.4882 -0.0266
C -3.4100 0.1719 1.8260
C -2.3105 2.6060 2.0113
N -2.7106 -0.9405 -0.2206
H 2.5293 1.9712 2.0526
H 3.6900 -3.6816 -3.4077
H -1.5790 -0.9374 1.5637
H 2.1066 -1.8547 -3.9270
C -1.4210 0.8864 0.3750
C 2.4939 -1.2676 -0.5931
H -4.1687 0.6304 1.1907
C 1.6813 1.9559 1.3649
C 2.4751 -1.9882 -2.9200
H -2.6871 -0.1296 -2.1548
H 1.6052 -0.3328 2.4935
B 2.0947 -0.3306 0.6003
C 0.2518 0.7024 -2.6142
C -1.1030 2.0963 1.2398
C 3.3583 -3.0156 -2.6239
H 4.4825 -3.9964 -1.0782
C -2.2164 -0.2679 0.9893
C 2.0415 -1.1112 -1.9187
S -2.9692 1.3461 3.1234
O 2.0229 -0.8979 1.8360
C 3.8026 -3.1911 -1.3181
H -3.0894 2.9037 1.3087
H 3.6968 -2.4775 0.6976
C 3.3627 -2.3304 -0.3205

Harmonic vibrations (cm^-1): 13, 21, 27, 58, 84, 88, 102, 110, 138, 148, 158, 168, 201, 203, 216, 255, 270, 313, 344, 347, 366, 368, 389, 415, 443, 462, 509, 550, 556, 579, 626, 632, 654, 656, 671, 691, 698, 707, 728, 740, 760, 767, 777, 787, 801, 853, 865, 896, 900, 941, 952, 964, 972, 978, 980, 999, 1008, 1054, 1058, 1078, 1092, 1097, 1113, 1136, 1148, 1164, 1165, 1178, 1216, 1220, 1226, 1242, 1270, 1280, 1287, 1291, 1300, 1314, 1316, 1334, 1361, 1366, 1382, 1408, 1414, 1421, 1457, 1467, 1471, 1477, 1494, 1517, 1545, 1606, 1641, 2159, 3041, 3046, 3049, 3055, 3060, 3061, 3096, 3103, 3120, 3124, 3127, 3181, 3190, 3199, 3208, 3452, 3521, 3792
Zero-point energy: 832 kJ/mol
Entropy at 298.15 K (vibrations below 60 cm^-1 counted as 60): 623.1 J/(mol K)
Rotational constants (GHz): 0.440, 0.162, 0.141

C#Cc1ccccc1C#C[C@@H]1CCSCN[C@@H]2CCOC[C@@H]12, C19H21NOS

43
C#Cc1ccccc1C#C[C@@H]1CCSCN[C@@H]2CCOC[C@@H]12
H -1.9763 3.8189 -2.8476
C -1.3308 3.7986 -1.9710
H -0.9242 4.8013 -1.8307
H -0.6034 2.0342 -2.6675
H 1.8931 -5.4397 1.8372
C -0.5666 -3.1313 1.4242
H -3.7339 2.0029 -1.6798
C 0.5936 2.5300 -1.0709
H -2.6341 -3.4600 1.8640
H -1.7516 0.6770 -1.9652
H 4.0445 2.4818 -0.6779
C 0.8987 -5.0171 1.8462
H -3.7307 1.7787 0.0599
C -0.7570 -1.7862 0.9837
H 0.3528 3.2233 -0.2581
H 3.5633 -1.6086 0.2976
C 1.4938 0.9100 0.5719
C -2.1307 0.7525 -0.9475
C 1.8439 -2.9259 0.9793
C -3.0858 1.9421 -0.8045
C -1.6481 -3.9018 1.8610
C 2.7747 -2.2491 0.6128
C 0.4366 1.1024 -0.5215
C -0.1847 -5.7678 2.2785
C -1.4597 -5.2090 2.2855
H 2.1800 3.7791 -1.7982
C -0.9509 0.7164 0.0560
O 2.8129 1.0856 0.0974
H 1.2952 1.6236 1.3857
H 2.2702 2.1064 -2.3404
H -2.3056 -5.7911 2.6220
H -0.0354 -6.7852 2.6100
H 0.6658 0.3954 -1.3286
N -0.2668 2.8610 -2.2041
H -1.1778 1.4076 0.8744
C -0.8602 -0.6418 0.6048
C 2.0513 2.7432 -1.4805
S -2.3636 3.5628 -0.4828
H 2.8617 3.1067 0.4847
C 3.0083 2.4127 -0.3539
H 1.4458 -0.0957 0.9761
H -2.7326 -0.1449 -0.7992
C 0.7245 -3.6986 1.4171

Harmonic vibrations (cm^-1): 21, 25, 44, 68, 91, 108, 112, 122, 141, 165, 169, 198, 236, 263, 270, 302, 313, 347, 356, 373, 391, 427, 431, 437, 475, 488, 499, 516, 530, 564, 568, 582, 597, 614, 658, 661, 667, 679, 705, 723, 754, 771, 781, 818, 832, 871, 892, 906, 935, 949, 971, 980, 998, 1002, 1007, 1026, 1041, 1057, 1071, 1099, 1116, 1122, 1135, 1147, 1175, 1176, 1178, 1188, 1208, 1214, 1235, 1253, 1258, 1274, 1293, 1295, 1302, 1310, 1317, 1319, 1330, 1340, 1349, 1368, 1374, 1381, 1397, 1409, 1428, 1465, 1473, 1478, 1480, 1500, 1504, 1512, 1514, 1515, 1604, 1642, 2163, 2288, 2958, 2978, 3002, 3021, 3026, 3040, 3041, 3045, 3057, 3084, 3092, 3104, 3107, 3107, 3153, 3188, 3197, 3206, 3213, 3441, 3605
Zero-point energy: 941 kJ/mol
Entropy at 298.15 K (vibrations below 60 cm^-1 counted as 60): 606.4 J/(mol K)
Rotational constants (GHz): 0.455, 0.144, 0.114